Computed conformers (gas phase, atoms numbered as in the SMILES, hydrogens last, ±0.4 kJ/mol)

**NCC[C@H](Br)C(N)=O**

conformer: shape | relative energy (kJ/mol)
- 1: H9-N1-C2-C3 160°; N1-C2-C3-C4 54°; C2-C3-C4-Br5 179°; C3-C4-C6-N7 88°; C4-C6-N7-H16 178° | 0.0
- 2: H9-N1-C2-C3 62°; N1-C2-C3-C4 50°; C2-C3-C4-Br5 58°; C3-C4-C6-N7 142°; C4-C6-N7-H16 -21° | 1.6
- 3: H9-N1-C2-C3 172°; N1-C2-C3-C4 -57°; C2-C3-C4-Br5 -67°; C3-C4-C6-N7 119°; C4-C6-N7-H16 178° | 1.7
- 4: H9-N1-C2-C3 -170°; N1-C2-C3-C4 60°; C2-C3-C4-Br5 -168°; C3-C4-C6-N7 -168°; C4-C6-N7-H16 -170° | 4.6
- 5: H9-N1-C2-C3 60°; N1-C2-C3-C4 51°; C2-C3-C4-Br5 179°; C3-C4-C6-N7 -97°; C4-C6-N7-H16 19° | 7.1

**NCC[C@H](Br)C1CCC1**

- 1: H10-N1-C2-C3 169°; N1-C2-C3-C4 -63°; C2-C3-C4-Br5 -69°; C3-C4-C6-C7 -70° | 0.0
- 2: H10-N1-C2-C3 55°; N1-C2-C3-C4 -179°; C2-C3-C4-Br5 -67°; C3-C4-C6-C7 -69° | 4.4
- 3: H10-N1-C2-C3 -178°; N1-C2-C3-C4 59°; C2-C3-C4-Br5 -170°; C3-C4-C6-C7 -76° | 5.5
- 4: H10-N1-C2-C3 -178°; N1-C2-C3-C4 56°; C2-C3-C4-Br5 -177°; C3-C4-C6-C7 170° | 6.4
- 5: H10-N1-C2-C3 61°; N1-C2-C3-C4 -177°; C2-C3-C4-Br5 68°; C3-C4-C6-C7 -167° | 7.1